# Reaction enthalpies from bond strengths, computed (isolated molecules, 298.15 K, bond dissociation enthalpies in kJ/mol, ±2 kJ/mol)

CC(=O)C(=O)[N+](=O)[O-] + O -> O=C(CO)C(=O)[N+](=O)[O-] + [H][H]: ΔH 101.1 kJ/mol
  broken: C-H in CC(=O)C(=O)[N+](=O)[O-] 398.7, O-H in O 496.4
  formed: C-O in O=C(CO)C(=O)[N+](=O)[O-] 358.6, H-H in [H][H] 435.4